Conformers of NN[C@@H](N[C@H]1C[C@H](C(N)=O)c2nn[nH]c2O1)n1ccnc1 (computed, gas phase, atoms numbered as in the SMILES, hydrogens last, machine-learned potential, ±0.1 kcal/mol)

| conformer | shape | ΔE (kcal/mol) |
| --- | --- | --- |
| 1 | H22-N1-N2-C3 36°; N1-N2-C3-N4 70°; N2-C3-N4-C5 -179°; C3-N4-C5-C6 166°; C6-C7-C8-N9 -174° | 0.00 |
| 2 | H22-N1-N2-C3 -157°; N1-N2-C3-N4 178°; N2-C3-N4-C5 -161°; C3-N4-C5-C6 -69°; C6-C7-C8-N9 -175° | 0.35 |
| 3 | H22-N1-N2-C3 -90°; N1-N2-C3-N4 -62°; N2-C3-N4-C5 -173°; C3-N4-C5-C6 163°; C6-C7-C8-N9 -173°; hydrogen bond N9-H···N12 2.29 Å | 1.16 |
| 4 | H22-N1-N2-C3 83°; N1-N2-C3-N4 168°; N2-C3-N4-C5 -176°; C3-N4-C5-C6 82°; C6-C7-C8-N9 -168°; hydrogen bond N9-H···N12 2.30 Å | 1.30 |
| 5 | H22-N1-N2-C3 -34°; N1-N2-C3-N4 158°; N2-C3-N4-C5 63°; C3-N4-C5-C6 167°; C6-C7-C8-N9 -168°; hydrogen bond N9-H···N12 2.25 Å | 3.00 |